Calculated reaction enthalpies from bond strengths (isolated molecules, 298.15 K, bond dissociation enthalpies in kJ/mol, from a machine-learned potential, ±1.9 kJ/mol)

CC=CN(C)CO + F -> CN(C=CF)CO + C: ΔH 43.4 kJ/mol
  broken: C-C in CC=CN(C)CO 420.6, F-H in F 570.3
  formed: C-F in CN(C=CF)CO 509.5, C-H in C 438.0